## Conformers, computed (isolated molecules, atoms numbered as in the SMILES, hydrogens last, from a machine-learned potential, ±0.4 kJ/mol)

### CCNC(=O)c1cccc(Br)c1

conformer  shape                                                 ΔE (kJ/mol)
1          C1-C2-N3-C4 78°; C2-N3-C4-O5 4°; N3-C4-C6-C7 156°     0.0
2          C1-C2-N3-C4 84°; C2-N3-C4-O5 0°; N3-C4-C6-C7 27°      1.5
3          C1-C2-N3-C4 168°; C2-N3-C4-O5 -4°; N3-C4-C6-C7 -158°  1.8
4          C1-C2-N3-C4 169°; C2-N3-C4-O5 -5°; N3-C4-C6-C7 22°    2.6
5          C1-C2-N3-C4 132°; C2-N3-C4-O5 155°; N3-C4-C6-C7 142°  17.6

### CCNC(=O)c1cccc(C(C)C)c1

conformer  shape                                                                     ΔE (kJ/mol)
1          C1-C2-N3-C4 -78°; C2-N3-C4-O5 -5°; N3-C4-C6-C7 24°; C9-C10-C11-C12 -119°  0.0
2          C1-C2-N3-C4 78°; C2-N3-C4-O5 5°; N3-C4-C6-C7 -25°; C9-C10-C11-C12 62°     0.5
3          C1-C2-N3-C4 78°; C2-N3-C4-O5 6°; N3-C4-C6-C7 155°; C9-C10-C11-C12 -121°   1.0
4          C1-C2-N3-C4 78°; C2-N3-C4-O5 5°; N3-C4-C6-C7 156°; C9-C10-C11-C12 62°     1.2
5          C1-C2-N3-C4 82°; C2-N3-C4-O5 0°; N3-C4-C6-C7 24°; C9-C10-C11-C12 -61°     1.2

### CCNC(=O)c1cccc(C=O)c1

conformer  shape                                                                       ΔE (kJ/mol)
1          C1-C2-N3-C4 -79°; C2-N3-C4-O5 -4°; N3-C4-C6-C7 -160°; C9-C10-C11-O12 180°   0.0
2          C1-C2-N3-C4 -79°; C2-N3-C4-O5 -5°; N3-C4-C6-C7 24°; C9-C10-C11-O12 -1°      1.7
3          C1-C2-N3-C4 168°; C2-N3-C4-O5 -3°; N3-C4-C6-C7 -163°; C9-C10-C11-O12 -180°  1.7
4          C1-C2-N3-C4 84°; C2-N3-C4-O5 0°; N3-C4-C6-C7 26°; C9-C10-C11-O12 -1°        2.6
5          C1-C2-N3-C4 -169°; C2-N3-C4-O5 4°; N3-C4-C6-C7 -21°; C9-C10-C11-O12 1°      3.6

### CCNC(=O)c1cccc(CC)c1

conformer  shape                                                                      ΔE (kJ/mol)
1          C1-C2-N3-C4 -78°; C2-N3-C4-O5 -5°; N3-C4-C6-C7 25°; C9-C10-C11-C12 -89°    0.0
2          C1-C2-N3-C4 -78°; C2-N3-C4-O5 -5°; N3-C4-C6-C7 -156°; C9-C10-C11-C12 -88°  0.6
3          C1-C2-N3-C4 84°; C2-N3-C4-O5 0°; N3-C4-C6-C7 27°; C9-C10-C11-C12 90°       0.8
4          C1-C2-N3-C4 78°; C2-N3-C4-O5 5°; N3-C4-C6-C7 156°; C9-C10-C11-C12 -92°     0.8
5          C1-C2-N3-C4 -169°; C2-N3-C4-O5 5°; N3-C4-C6-C7 -22°; C9-C10-C11-C12 89°    1.9